# Conformers (computed, isolated molecules, atoms numbered as in the SMILES, hydrogens last, ±0.4 kJ/mol)

## CSCCCc1ccc(C#N)cc1

conformer: shape | ΔE (kJ/mol)
1: C1-S2-C3-C4 -65°; S2-C3-C4-C5 -58°; C3-C4-C5-C6 -60°; C4-C5-C6-C7 101° | 0.00
2: C1-S2-C3-C4 -178°; S2-C3-C4-C5 -62°; C3-C4-C5-C6 -58°; C4-C5-C6-C7 101° | 0.49
3: C1-S2-C3-C4 -70°; S2-C3-C4-C5 -65°; C3-C4-C5-C6 177°; C4-C5-C6-C7 -84° | 3.18
4: C1-S2-C3-C4 -74°; S2-C3-C4-C5 180°; C3-C4-C5-C6 -65°; C4-C5-C6-C7 -74° | 4.32
5: C1-S2-C3-C4 -179°; S2-C3-C4-C5 -65°; C3-C4-C5-C6 -176°; C4-C5-C6-C7 91° | 5.17

## NCc1ccc(S(N)(=O)=O)o1

1: H12-N1-C2-C3 -56°; N1-C2-C3-C4 116°; C5-C6-S7-N8 116°; C6-S7-N8-H18 124° | 0.00
2: H12-N1-C2-C3 -60°; N1-C2-C3-C4 -113°; C5-C6-S7-N8 117°; C6-S7-N8-H18 -106° | 0.65
3: H12-N1-C2-C3 -59°; N1-C2-C3-C4 0°; C5-C6-S7-N8 115°; C6-S7-N8-H18 70° | 2.28
4: H12-N1-C2-C3 -179°; N1-C2-C3-C4 124°; C5-C6-S7-N8 -111°; C6-S7-N8-H18 62° | 4.12
5: H12-N1-C2-C3 61°; N1-C2-C3-C4 113°; C5-C6-S7-N8 -4°; C6-S7-N8-H18 118° | 7.17

## FC(F)(F)C/C=C\CBr

1: F1-C2-C5-C6 -64°; C2-C5-C6-C7 102°; C6-C7-C8-Br9 100° | 0.00
2: F1-C2-C5-C6 -63°; C2-C5-C6-C7 127°; C6-C7-C8-Br9 -112° | 3.00
3: F1-C2-C5-C6 -62°; C2-C5-C6-C7 4°; C6-C7-C8-Br9 111° | 19.92

## C=C[C@@H]1C[C@@H](C(C)C)C[C@@H]([Si@@](C)(CO)COC)O1

1: C1-C2-C3-C4 139°; C4-C5-C6-C7 -69°; C9-C10-Si11-C12 -56°; C10-Si11-C13-O14 178°; Si11-C13-O14-H41 -177°; C2 on C3 axial; C6 on C5 equatorial; Si11 on C10 equatorial | 0.00
2: C1-C2-C3-C4 144°; C4-C5-C6-C7 -69°; C9-C10-Si11-C12 49°; C10-Si11-C13-O14 172°; Si11-C13-O14-H41 175°; C2 on C3 axial; C6 on C5 equatorial; Si11 on C10 equatorial | 2.28
3: C1-C2-C3-C4 144°; C4-C5-C6-C7 58°; C9-C10-Si11-C12 176°; C10-Si11-C13-O14 59°; Si11-C13-O14-H41 170°; C2 on C3 axial; C6 on C5 equatorial; Si11 on C10 equatorial | 2.83
4: C1-C2-C3-C4 144°; C4-C5-C6-C7 -170°; C9-C10-Si11-C12 -57°; C10-Si11-C13-O14 167°; Si11-C13-O14-H41 -60°; C2 on C3 axial; C6 on C5 equatorial; Si11 on C10 equatorial; hydrogen bond O14-H···O16 2.02 Å | 3.38
5: C1-C2-C3-C4 145°; C4-C5-C6-C7 -60°; C9-C10-Si11-C12 -65°; C10-Si11-C13-O14 -75°; Si11-C13-O14-H41 -62°; C2 on C3 axial; C6 on C5 equatorial; Si11 on C10 equatorial | 4.50

## C=C[C@@H]1C[C@@H](C(C)C)C[C@H]([Si@@](C)(CO)COC)O1

1: C1-C2-C3-C4 -113°; C4-C5-C6-C7 173°; C9-C10-Si11-C12 -167°; C10-Si11-C13-O14 -177°; Si11-C13-O14-H41 -178°; C2 on C3 equatorial; C6 on C5 axial; Si11 on C10 equatorial | 0.00
2: C1-C2-C3-C4 -10°; C4-C5-C6-C7 -66°; C9-C10-Si11-C12 173°; C10-Si11-C13-O14 70°; Si11-C13-O14-H41 -173°; C2 on C3 equatorial; C6 on C5 axial; Si11 on C10 equatorial | 0.05
3: C1-C2-C3-C4 -113°; C4-C5-C6-C7 -61°; C9-C10-Si11-C12 50°; C10-Si11-C13-O14 -64°; Si11-C13-O14-H41 178°; C2 on C3 equatorial; C6 on C5 axial; Si11 on C10 equatorial | 0.90
4: C1-C2-C3-C4 126°; C4-C5-C6-C7 -68°; C9-C10-Si11-C12 169°; C10-Si11-C13-O14 -58°; Si11-C13-O14-H41 43°; C2 on C3 equatorial; C6 on C5 axial; Si11 on C10 equatorial; hydrogen bond O14-H···O18 1.97 Å | 3.25
5: C1-C2-C3-C4 120°; C4-C5-C6-C7 -176°; C9-C10-Si11-C12 -57°; C10-Si11-C13-O14 52°; Si11-C13-O14-H41 -61°; C2 on C3 equatorial; C6 on C5 axial; Si11 on C10 equatorial | 5.51

## C=C[C@@H]1C[C@@H](C(C)C)C[C@H]([Si@](C)(CO)COC)O1

1: C1-C2-C3-C4 125°; C4-C5-C6-C7 -57°; C9-C10-Si11-C12 57°; C10-Si11-C13-O14 -55°; Si11-C13-O14-H41 38°; C2 on C3 equatorial; C6 on C5 axial; Si11 on C10 equatorial; hydrogen bond O14-H···O18 1.99 Å | 0.00
2: C1-C2-C3-C4 -112°; C4-C5-C6-C7 -66°; C9-C10-Si11-C12 -67°; C10-Si11-C13-O14 175°; Si11-C13-O14-H41 -70°; C2 on C3 equatorial; C6 on C5 axial; Si11 on C10 equatorial | 4.30
3: C1-C2-C3-C4 -116°; C4-C5-C6-C7 178°; C9-C10-Si11-C12 51°; C10-Si11-C13-O14 -65°; Si11-C13-O14-H41 46°; C2 on C3 equatorial; C6 on C5 axial; Si11 on C10 equatorial; hydrogen bond O14-H···O18 1.99 Å | 5.92
4: C1-C2-C3-C4 121°; C4-C5-C6-C7 -67°; C9-C10-Si11-C12 -59°; C10-Si11-C13-O14 -171°; Si11-C13-O14-H41 -172°; C2 on C3 equatorial; C6 on C5 axial; Si11 on C10 equatorial | 8.25
5: C1-C2-C3-C4 131°; C4-C5-C6-C7 -53°; C9-C10-Si11-C12 -42°; C10-Si11-C13-O14 65°; Si11-C13-O14-H41 -47°; hydrogen bond O14-H···O18 1.98 Å | 9.73